Computed tautomers (isolated molecules, 298.15 K, from a machine-learned potential, ±1.7 kJ/mol)

tautomer A: tautomer B, ΔH (A to B) (kJ/mol), ΔG (A to B) (kJ/mol)
CC1CCN(C(N)=O)C1: CC1CCN(C(=N)O)C1, 62, 62
CCN1CCC(C=O)C1: CCN1CCC(=CO)C1, 32, 33